# Computed conformers (gas phase, atoms numbered as in the SMILES, hydrogens last, ±0.1 kcal/mol)

## C[C@@H](CC=O)[C@]1(Br)CC[C@@]1(N/C=N\OCCO)B(O)O

conformer: shape, energy above the lowest (kcal/mol)
1: C1-C2-C3-C4 -76°; C2-C3-C4-O5 -11°; C1-C2-C6-Br7 56°; C9-C10-N11-C12 54°; C10-N11-C12-N13 -147°, 0.00
2: C1-C2-C3-C4 -67°; C2-C3-C4-O5 124°; C1-C2-C6-Br7 -60°; C9-C10-N11-C12 69°; C10-N11-C12-N13 137°; hydrogen bond O17-H···O19 2.18 Å, 2.57
3: C1-C2-C3-C4 -148°; C2-C3-C4-O5 7°; C1-C2-C6-Br7 -66°; C9-C10-N11-C12 78°; C10-N11-C12-N13 -157°, 3.59
4: C1-C2-C3-C4 -74°; C2-C3-C4-O5 -8°; C1-C2-C6-Br7 -65°; C9-C10-N11-C12 81°; C10-N11-C12-N13 -6°; hydrogen bond O20-H···O17 2.01 Å, 3.65

## C[C@@H](CC=O)CNc1onc(Cl)c1F

1: C1-C2-C3-C4 -152°; C2-C3-C4-O5 0°; C1-C2-C6-N7 -177°; C2-C6-N7-C8 -177°; C6-N7-C8-O9 -22°; hydrogen bond N7-H···O5 2.14 Å, 0.00
2: C1-C2-C3-C4 68°; C2-C3-C4-O5 81°; C1-C2-C6-N7 -171°; C2-C6-N7-C8 -63°; C6-N7-C8-O9 -25°; hydrogen bond N7-H···O5 2.28 Å, 0.32
3: C1-C2-C3-C4 177°; C2-C3-C4-O5 -90°; C1-C2-C6-N7 -76°; C2-C6-N7-C8 78°; C6-N7-C8-O9 29°; hydrogen bond N7-H···O5 2.26 Å, 0.70
4: C1-C2-C3-C4 -161°; C2-C3-C4-O5 -7°; C1-C2-C6-N7 160°; C2-C6-N7-C8 174°; C6-N7-C8-O9 16°; hydrogen bond N7-H···O5 1.93 Å, 0.87
5: C1-C2-C3-C4 -75°; C2-C3-C4-O5 -7°; C1-C2-C6-N7 173°; C2-C6-N7-C8 171°; C6-N7-C8-O9 -26°, 1.23